Length of the C=N bond by substituent (calculated, isolated molecules)

substituent: molecule; length of the C=N bond (Å)
- methoxy: COC(=N)CNC(C)=O; 1.265
- hydroxy: CC(=O)NCC(=N)O; 1.267
- carbamoyl: CC(=O)NCC(=N)C(N)=O; 1.269
- H: CC(=O)NCC=N; 1.271
- 4-nitrophenyl: CC(=O)NCC(=N)c1ccc([N+](=O)[O-])cc1; 1.277
- 4-methoxyphenyl: COc1ccc(C(=N)CNC(C)=O)cc1; 1.277
- silyl: CC(=O)NCC(=N)[SiH3]; 1.281
- dimethylamino: CC(=O)NCC(=N)N(C)C; 1.283